Electron affinities of radicals (calculated, isolated molecules, 298.15 K, machine-learned potential, ±2 kJ/mol)

| radical | anion | electron affinity (kJ/mol) |
| --- | --- | --- |
| [NH]PCc1cccs1 | [NH-]PCc1cccs1 | 169.3 |
| [CH2]C(=O)Nc1cscc1C=O | [CH2-]C(=O)Nc1cscc1C=O | 186.4 |
| CC(=O)[N]c1cscc1C=O | CC(=O)[N-]c1cscc1C=O | 298.1 |
| C[Si](C)(C)C(=O)[CH]CC(=O)[Si](C)(C)C | C[Si](C)(C)C(=O)[CH-]CC(=O)[Si](C)(C)C | 242.5 |
| COc1ccc([N]C(=O)N[Si](C)(C)C)cc1 | COc1ccc([N-]C(=O)N[Si](C)(C)C)cc1 | 242.3 |
| COc1ccc(NC(=O)[N][Si](C)(C)C)cc1 | COc1ccc(NC(=O)[N-][Si](C)(C)C)cc1 | 309.1 |
| [O]CC=CC[SiH3] | [O-]CC=CC[SiH3] | 205.2 |